Molecules relaxed and distorted: computed positions (Å); atoms in the order of the SMILES, hydrogens last

**OCC/C=C/[C@H]1C[C@@H]1CCO**

Relaxed:
{"atoms": ["O", "C", "C", "C", "C", "C", "C", "C", "C", "C", "O", "H", "H", "H", "H", "H", "H", "H", "H", "H", "H", "H", "H", "H", "H", "H", "H"],
 "positions": [[-1.959, 1.201, 2.243], [-1.223, 0.694, 3.341], [-0.654, -0.693, 3.054], [0.271, -0.641, 1.881], [-0.029, -1.116, 0.669], [0.814, -0.953, -0.523], [0.831, -2.015, -1.597], [0.147, -0.707, -1.853], [0.741, 0.3, -2.798], [0.245, 1.707, -2.534], [0.644, 2.086, -1.223], [-1.416, 1.072, 1.458], [-0.407, 1.376, 3.605], [-1.915, 0.656, 4.18], [-0.133, -1.047, 3.948], [-1.478, -1.379, 2.85], [1.21, -0.109, 2.016], [-0.971, -1.642, 0.531], [1.736, -0.412, -0.366], [1.77, -2.198, -2.1], [0.217, -2.89, -1.442], [-0.937, -0.73, -1.833], [1.83, 0.285, -2.71], [0.497, 0.04, -3.831], [-0.846, 1.736, -2.623], [0.665, 2.392, -3.276], [0.347, 2.984, -1.066]]}

0.709 eV higher:
{"atoms": ["O", "C", "C", "C", "C", "C", "C", "C", "C", "C", "O", "H", "H", "H", "H", "H", "H", "H", "H", "H", "H", "H", "H", "H", "H", "H", "H"],
 "positions": [[-1.952, 1.227, 2.258], [-1.259, 0.667, 3.36], [-0.694, -0.676, 3.041], [0.29, -0.619, 1.918], [0.041, -1.118, 0.684], [0.813, -0.944, -0.469], [0.833, -2.008, -1.598], [0.141, -0.693, -1.883], [0.792, 0.293, -2.821], [0.259, 1.685, -2.563], [0.621, 2.087, -1.226], [-1.419, 1.076, 1.492], [-0.403, 1.385, 3.602], [-1.891, 0.608, 4.183], [-0.164, -1.023, 3.946], [-1.479, -1.391, 2.873], [1.198, -0.113, 2.009], [-0.97, -1.649, 0.546], [1.714, -0.435, -0.412], [1.807, -2.166, -2.136], [0.211, -2.898, -1.408], [-0.953, -0.747, -1.862], [1.851, 0.297, -2.763], [0.5, 0.057, -3.853], [-0.892, 1.74, -2.608], [0.641, 2.374, -3.265], [0.381, 2.99, -1.055]]}

**C#CC/C=N\OC(=O)CCC(=O)O**

2.283 eV higher:
{"atoms": ["C", "C", "C", "C", "N", "O", "C", "O", "C", "C", "C", "O", "O", "H", "H", "H", "H", "H", "H", "H", "H", "H"],
 "positions": [[-4.117, -1.295, -3.75], [-3.398, -0.821, -2.858], [-2.594, -0.348, -1.766], [-1.176, -0.652, -2.096], [-0.137, -0.183, -1.306], [-0.672, 0.445, -0.233], [0.209, 0.81, 0.716], [-0.129, 1.427, 1.561], [1.634, 0.423, 0.515], [2.541, 0.882, 1.641], [2.155, 0.051, 2.887], [1.604, -0.964, 2.907], [2.786, 0.625, 4.089], [-4.686, -1.692, -4.558], [-2.726, 0.715, -1.716], [-2.849, -0.729, -0.868], [-0.801, -1.164, -2.974], [1.999, 0.846, -0.421], [1.784, -0.726, 0.331], [3.549, 0.679, 1.378], [2.505, 1.89, 1.8], [2.508, 0.114, 4.701]]}

Relaxed:
{"atoms": ["C", "C", "C", "C", "N", "O", "C", "O", "C", "C", "C", "O", "O", "H", "H", "H", "H", "H", "H", "H", "H", "H"],
 "positions": [[-4.088, -1.313, -3.798], [-3.42, -0.865, -2.902], [-2.581, -0.333, -1.833], [-1.128, -0.641, -2.053], [-0.172, -0.294, -1.284], [-0.694, 0.438, -0.194], [0.257, 0.817, 0.718], [-0.114, 1.474, 1.647], [1.68, 0.389, 0.479], [2.551, 0.816, 1.642], [2.215, 0.05, 2.892], [1.593, -0.979, 2.929], [2.73, 0.633, 3.989], [-4.688, -1.705, -4.581], [-2.705, 0.748, -1.751], [-2.886, -0.741, -0.868], [-0.817, -1.205, -2.922], [2.023, 0.829, -0.457], [1.706, -0.689, 0.341], [3.601, 0.621, 1.417], [2.456, 1.879, 1.851], [2.482, 0.072, 4.735]]}

**COc1ccc(CC(=N)[C@H]2CO2)cc1**

Relaxed:
{"atoms": ["C", "O", "C", "C", "C", "C", "C", "C", "N", "C", "C", "O", "C", "C", "H", "H", "H", "H", "H", "H", "H", "H", "H", "H", "H", "H", "H"],
 "positions": [[-3.577, -2.297, -1.154], [-3.237, -1.474, -0.055], [-1.917, -1.209, 0.127], [-1.607, -0.407, 1.23], [-0.293, -0.076, 1.499], [0.749, -0.536, 0.683], [2.17, -0.118, 0.978], [2.324, 1.367, 0.797], [2.521, 2.128, 1.798], [2.164, 1.873, -0.6], [0.97, 2.638, -0.968], [2.229, 3.285, -0.761], [0.426, -1.333, -0.405], [-0.897, -1.676, -0.693], [-3.279, -1.837, -2.099], [-4.657, -2.402, -1.128], [-3.112, -3.281, -1.068], [-2.414, -0.057, 1.858], [-0.06, 0.553, 2.349], [2.851, -0.645, 0.306], [2.445, -0.356, 2.004], [2.576, 3.095, 1.472], [2.665, 1.305, -1.377], [0.228, 2.828, -0.203], [0.624, 2.629, -1.992], [1.214, -1.701, -1.05], [-1.108, -2.299, -1.548]]}

1.199 eV higher:
{"atoms": ["C", "O", "C", "C", "C", "C", "C", "C", "N", "C", "C", "O", "C", "C", "H", "H", "H", "H", "H", "H", "H", "H", "H", "H", "H", "H", "H"],
 "positions": [[-3.577, -2.297, -1.154], [-3.237, -1.474, -0.055], [-1.917, -1.209, 0.127], [-1.607, -0.407, 1.23], [-0.293, -0.076, 1.499], [0.749, -0.536, 0.683], [2.17, -0.118, 0.978], [2.324, 1.367, 0.797], [2.521, 2.128, 1.798], [2.064, 1.987, -0.445], [0.97, 2.638, -0.968], [2.229, 3.285, -0.761], [0.426, -1.333, -0.405], [-0.897, -1.676, -0.693], [-3.279, -1.837, -2.099], [-4.657, -2.402, -1.128], [-3.112, -3.281, -1.068], [-2.414, -0.057, 1.858], [-0.06, 0.553, 2.349], [2.851, -0.645, 0.306], [2.445, -0.356, 2.004], [2.576, 3.095, 1.472], [2.665, 1.305, -1.377], [0.228, 2.828, -0.203], [0.624, 2.629, -1.992], [1.214, -1.701, -1.05], [-1.108, -2.299, -1.548]]}

**C=C/C=C(/C(=O)O)C(=O)C(F)(F)F**

Relaxed:
{"atoms": ["C", "C", "C", "C", "C", "O", "O", "C", "O", "C", "F", "F", "F", "H", "H", "H", "H", "H"],
 "positions": [[-2.757, -0.27, -1.971], [-1.788, -0.512, -1.078], [-0.579, 0.279, -1.065], [0.461, 0.158, -0.213], [1.615, 1.074, -0.392], [1.638, 2.031, -1.12], [2.67, 0.669, 0.336], [0.473, -0.864, 0.865], [0.171, -2.019, 0.704], [0.794, -0.415, 2.316], [1.971, -0.88, 2.715], [0.795, 0.913, 2.439], [-0.139, -0.897, 3.132], [-2.654, 0.517, -2.706], [-3.665, -0.854, -1.987], [-1.894, -1.311, -0.358], [-0.497, 1.073, -1.8], [3.382, 1.303, 0.184]]}

0.831 eV higher:
{"atoms": ["C", "C", "C", "C", "C", "O", "O", "C", "O", "C", "F", "F", "F", "H", "H", "H", "H", "H"],
 "positions": [[-2.729, -0.255, -1.944], [-1.796, -0.456, -1.077], [-0.601, 0.341, -1.074], [0.465, 0.166, -0.215], [1.595, 1.136, -0.41], [1.653, 2.004, -1.11], [2.729, 0.638, 0.319], [0.48, -0.873, 0.865], [0.158, -2.031, 0.624], [0.742, -0.376, 2.32], [1.933, -0.865, 2.692], [0.814, 0.936, 2.505], [-0.125, -0.868, 3.174], [-2.718, 0.542, -2.727], [-3.617, -0.856, -2.003], [-1.883, -1.32, -0.429], [-0.5, 1.141, -1.751], [3.337, 1.355, 0.155]]}